# Computed bond lengths and angles (isolated molecules, atoms numbered as in the SMILES, hydrogens last)

## OC[C@@H]1C[C@@H](Br)CCC[C@@H]1Cl

bond: length (Å)
- O1-C2: 1.420
- C2-C3: 1.518
- C3-C4: 1.529
- C4-C5: 1.519
- C5-Br6: 1.969
- C5-C7: 1.523
- C7-C8: 1.533
- C8-C9: 1.527
- C9-C10: 1.520
- C10-Cl11: 1.811
- C10-C3: 1.529

angle: value (degrees)
- O1-C2-C3: 108.4
- C2-C3-C4: 109.5
- C2-C3-C10: 111.2
- C4-C3-C10: 113.5
- C3-C4-C5: 115.4
- C4-C5-Br6: 109.6
- C4-C5-C7: 115.9
- Br6-C5-C7: 108.0
- C5-C7-C8: 114.0
- C7-C8-C9: 112.7
- C8-C9-C10: 116.9
- C9-C10-Cl11: 109.1
- C9-C10-C3: 115.5
- Cl11-C10-C3: 110.4

## Nc1nc(OC(=O)c2ccccn2)cc(B(O)O/C=N/O)n1

bond: length (Å)
- N1-C2: 1.359
- C2:N3: 1.345
- N3:C4: 1.310
- C4-O5: 1.376
- O5-C6: 1.354
- C6=O7: 1.201
- C6-C8: 1.495
- C8:C9: 1.391
- C9:C10: 1.387
- C10:C11: 1.388
- C11:C12: 1.392
- C12:N13: 1.332
- C4:C14: 1.392
- C14:C15: 1.383
- C15-B16: 1.572
- B16-O17: 1.349
- B16-O18: 1.367
- O18-C19: 1.353
- C19=N20: 1.268
- N20-O21: 1.406
- C15:N22: 1.350
- N22:C2: 1.332
- N13:C8: 1.334

angle: value (degrees)
- N1-C2-N3: 116.1
- N1-C2-N22: 117.8
- N3-C2-N22: 126.1
- C2-N3-C4: 115.7
- N3-C4-O5: 114.2
- N3-C4-C14: 124.2
- O5-C4-C14: 121.4
- C4-O5-C6: 117.6
- O5-C6-O7: 124.3
- O5-C6-C8: 112.0
- O7-C6-C8: 123.7
- C6-C8-C9: 117.5
- C6-C8-N13: 118.4
- C9-C8-N13: 124.1

## Nc1nc(OC(=O)c2ccccn2)cc(B(O)O/C=N\O)n1

bond: length (Å)
- N1-C2: 1.360
- C2:N3: 1.345
- N3:C4: 1.310
- C4-O5: 1.375
- O5-C6: 1.354
- C6=O7: 1.201
- C6-C8: 1.496
- C8:C9: 1.392
- C9:C10: 1.388
- C10:C11: 1.388
- C11:C12: 1.392
- C12:N13: 1.332
- C4:C14: 1.392
- C14:C15: 1.383
- C15-B16: 1.571
- B16-O17: 1.348
- B16-O18: 1.369
- O18-C19: 1.353
- C19=N20: 1.270
- N20-O21: 1.398
- C15:N22: 1.350
- N22:C2: 1.332
- N13:C8: 1.334

angle: value (degrees)
- N1-C2-N3: 116.0
- N1-C2-N22: 117.8
- N3-C2-N22: 126.1
- C2-N3-C4: 115.8
- N3-C4-O5: 114.1
- N3-C4-C14: 124.2
- O5-C4-C14: 121.6
- C4-O5-C6: 117.9
- O5-C6-O7: 124.3
- O5-C6-C8: 112.0
- O7-C6-C8: 123.7
- C6-C8-C9: 117.5
- C6-C8-N13: 118.3
- C9-C8-N13: 124.2

## C#C[C@@](C)(Cc1c[nH]c(C(N)=O)n1)[C@@]12CCC[C@@H]1CC[C@H]1CC[C@H]12

bond: length (Å)
- C1#C2: 1.207
- C2-C3: 1.472
- C3-C4: 1.536
- C3-C5: 1.555
- C5-C6: 1.492
- C6:C7: 1.376
- C7:N8: 1.366
- N8:C9: 1.350
- C9-C10: 1.476
- C10-N11: 1.348
- C10=O12: 1.221
- C9:N13: 1.318
- C3-C14: 1.578
- C14-C15: 1.550
- C15-C16: 1.527
- C16-C17: 1.530
- C17-C18: 1.547
- C18-C19: 1.533
- C19-C20: 1.525
- C20-C21: 1.525
- C21-C22: 1.547
- C22-C23: 1.542
- C23-C24: 1.553
- N13:C6: 1.376
- C18-C14: 1.568
- C24-C21: 1.561
- C24-C14: 1.536

angle: value (degrees)
- C1-C2-C3: 177.1
- C2-C3-C4: 108.3
- C2-C3-C5: 107.2
- C2-C3-C14: 109.9
- C4-C3-C5: 108.6
- C4-C3-C14: 111.8
- C5-C3-C14: 111.0
- C3-C5-C6: 115.0
- C5-C6-C7: 129.0
- C5-C6-N13: 121.5
- C7-C6-N13: 109.5
- C6-C7-N8: 105.9
- C7-N8-C9: 107.2
- N8-C9-C10: 120.8